**Calculated bonds broken and formed (gas phase, 298.15 K, bond dissociation enthalpies in kJ/mol, ±2 kJ/mol)**

CC(C)(C)C(O)S + chloromethane (CCl) → methane (C) + CC(C)(CCl)C(O)S: ΔH -19 kJ/mol
  broken: H-C in CC(C)(C)C(O)S 428, C-Cl in chloromethane (CCl) 350
  formed: H-C in methane (C) 438, C-Cl in CC(C)(CCl)C(O)S 359

NCc1c[nH]c(O)n1 + hydrogen sulfide (S) → NCc1c[nH]c(S)n1 + water (O): ΔH 0 kJ/mol
  broken: C-O in NCc1c[nH]c(O)n1 498, S-H in hydrogen sulfide (S) 380
  formed: C-S in NCc1c[nH]c(S)n1 382, O-H in water (O) 496

C=C=CCBr + chloromethane (CCl) → methane (C) + C=C=CC(Cl)Br: ΔH -6 kJ/mol
  broken: H-C in C=C=CCBr 369, C-Cl in chloromethane (CCl) 350
  formed: H-C in methane (C) 438, C-Cl in C=C=CC(Cl)Br 287

C=CSC(C=C)[N+](=O)[O-] + ammonia (N) → C=CC(N)[N+](=O)[O-] + C=CS: ΔH 5 kJ/mol
  broken: C-S in C=CSC(C=C)[N+](=O)[O-] 208, N-H in ammonia (N) 449
  formed: C-N in C=CC(N)[N+](=O)[O-] 312, S-H in C=CS 340

CCc1cccc(C)c1 + hydrogen chloride (Cl) → chloromethane (CCl) + Cc1cccc(C)c1: ΔH 31 kJ/mol
  broken: C-C in CCc1cccc(C)c1 324, Cl-H in hydrogen chloride (Cl) 431
  formed: C-Cl in chloromethane (CCl) 350, C-H in Cc1cccc(C)c1 374

C=C(C)BCC(F)F + hydrogen chloride (Cl) → C=C(C)Cl + BCC(F)F: ΔH 75 kJ/mol
  broken: C-B in C=C(C)BCC(F)F 476, Cl-H in hydrogen chloride (Cl) 431
  formed: C-Cl in C=C(C)Cl 393, B-H in BCC(F)F 439